A distorted molecule, calculated positions (Å) and forces (kJ/mol/Å, ±0.9). Atoms in the order of the SMILES, hydrogens last

## CN(/C=C\CF)CC#N

Energy above the relaxed shape: 825.3 kJ/mol

18
positions, forces
C 0.069 -2.004 0.812 -1711.0 -854.3 -2470.2
N -0.373 -0.891 0.104 631.1 -250.8 -579.1
C 0.673 -0.472 -0.843 42.2 108.9 17.6
C 1.028 0.797 -1.264 102.5 -172.8 -269.0
C 0.223 2.096 -1.101 1694.6 -36.7 1047.8
F -0.842 2.062 -1.493 -1487.1 66.0 -687.0
C -1.178 -0.082 0.706 -523.1 683.3 -54.9
C -0.632 0.615 1.837 -94.9 -86.8 -136.8
N -0.112 1.071 2.729 155.7 152.2 281.4
H 0.472 -1.933 1.464 1502.2 307.8 2397.1
H -0.950 -2.615 0.987 197.2 102.7 49.7
H 0.524 -2.800 0.059 -36.4 182.6 157.9
H 1.373 -1.281 -1.254 -152.1 87.1 105.4
H 1.895 0.721 -2.136 -218.1 43.8 227.0
H 0.946 2.955 -1.272 -132.5 -49.2 -70.2
H 0.227 2.125 0.177 -7.3 38.7 -267.3
H -2.127 -0.551 1.048 35.0 19.5 -46.3
H -1.442 0.948 -0.182 1.9 -342.3 296.8